Heats of reaction, calculated (isolated molecules, 298.15 K, ±0.8 kcal/mol):

| reaction | heat of reaction (kcal/mol) | Gibbs energy of reaction (kcal/mol) |
| --- | --- | --- |
| COCCC(O)c1ccncc1 + ClCl ⇌ COCCC(O)c1ccnc(Cl)c1 + Cl | -31.2 | -30.9 |
| COCCC(O)c1ccncc1 + O[N+](=O)[O-] ⇌ COCCC(O)c1ccnc([N+](=O)[O-])c1 + O | -29.8 | -28.6 |